**Conformers, calculated (gas phase, atoms numbered as in the SMILES, hydrogens last, ±0.4 kJ/mol)**

**C[C@H]1C[C@H]2NCCC[C@]2(CC[C@@H]2Cc3ncccc3O2)N1**

conformer,shape,energy above the lowest (kJ/mol)
1,C8-C9-C10-C11 -57°; C9-C10-C11-C12 -169°; C10-C11-C12-C13 -65°; C3 on C4 equatorial; C10 on C9 axial; N21 on C9 equatorial,0.00
2,C8-C9-C10-C11 -59°; C9-C10-C11-C12 -161°; C10-C11-C12-C13 176°; C3 on C4 equatorial; C10 on C9 axial; N21 on C9 equatorial,0.28
3,C8-C9-C10-C11 -58°; C9-C10-C11-C12 -163°; C10-C11-C12-C13 -180°; C3 on C4 equatorial; C10 on C9 axial; N21 on C9 equatorial,1.78
4,C8-C9-C10-C11 -53°; C9-C10-C11-C12 -164°; C10-C11-C12-C13 61°; C3 on C4 equatorial; C10 on C9 axial; N21 on C9 equatorial,2.19
5,C8-C9-C10-C11 -59°; C9-C10-C11-C12 -165°; C10-C11-C12-C13 179°; C3 on C4 equatorial; C10 on C9 axial; N21 on C9 equatorial,5.19

**C[C@H]1C[C@H]2NCCC[C@@]2(CC[C@H]2Cc3ncccc3O2)N1**

conformer,shape,energy above the lowest (kJ/mol)
1,C8-C9-C10-C11 48°; C9-C10-C11-C12 62°; C10-C11-C12-C13 61°; C3 on C4 equatorial; C10 on C9 equatorial; N21 on C9 axial,0.00
2,C8-C9-C10-C11 60°; C9-C10-C11-C12 175°; C10-C11-C12-C13 65°; C3 on C4 equatorial; C10 on C9 equatorial; N21 on C9 axial,0.22
3,C8-C9-C10-C11 -60°; C9-C10-C11-C12 -166°; C10-C11-C12-C13 -57°; C3 on C4 equatorial; C10 on C9 equatorial; N21 on C9 axial,2.72
4,C8-C9-C10-C11 -62°; C9-C10-C11-C12 -174°; C10-C11-C12-C13 -179°; C3 on C4 equatorial; C10 on C9 equatorial; N21 on C9 axial,4.39
5,C8-C9-C10-C11 88°; C9-C10-C11-C12 -61°; C10-C11-C12-C13 -172°; C3 on C4 equatorial; C10 on C9 equatorial; N21 on C9 axial,6.41

**FC(F)(F)Oc1cc(OCc2cnoc2)no1**

conformer,shape,energy above the lowest (kJ/mol)
1,F1-C2-O5-C6 -179°; C2-O5-C6-C7 -5°; C7-C8-O9-C10 176°; C8-O9-C10-C11 -78°; O9-C10-C11-C12 -82°,0.00
2,F1-C2-O5-C6 -61°; C2-O5-C6-C7 -7°; C7-C8-O9-C10 179°; C8-O9-C10-C11 -80°; O9-C10-C11-C12 86°,1.25
3,F1-C2-O5-C6 -180°; C2-O5-C6-C7 -1°; C7-C8-O9-C10 178°; C8-O9-C10-C11 -180°; O9-C10-C11-C12 64°,3.79
4,F1-C2-O5-C6 46°; C2-O5-C6-C7 -133°; C7-C8-O9-C10 -178°; C8-O9-C10-C11 78°; O9-C10-C11-C12 84°,4.00

**CC(=O)NCOC(=O)CN(C)C**

conformer,shape,energy above the lowest (kJ/mol)
1,C1-C2-N4-C5 176°; C2-N4-C5-O6 -87°; N4-C5-O6-C7 -67°; C5-O6-C7-O8 -1°; O6-C7-C9-N10 -94°,0.00
2,C1-C2-N4-C5 -173°; C2-N4-C5-O6 90°; N4-C5-O6-C7 69°; C5-O6-C7-O8 -1°; O6-C7-C9-N10 -95°,1.76
3,C1-C2-N4-C5 171°; C2-N4-C5-O6 -85°; N4-C5-O6-C7 -66°; C5-O6-C7-O8 -2°; O6-C7-C9-N10 -104°,4.16
4,C1-C2-N4-C5 173°; C2-N4-C5-O6 -86°; N4-C5-O6-C7 178°; C5-O6-C7-O8 2°; O6-C7-C9-N10 -178°,8.90
5,C1-C2-N4-C5 173°; C2-N4-C5-O6 -86°; N4-C5-O6-C7 177°; C5-O6-C7-O8 2°; O6-C7-C9-N10 -179°,11.33

**OCNc1cccc(O)c1**

conformer,shape,energy above the lowest (kJ/mol)
1,H11-O1-C2-N3 61°; O1-C2-N3-C4 -66°; C2-N3-C4-C5 -23°; C7-C8-O9-H18 0°,0.00
2,H11-O1-C2-N3 62°; O1-C2-N3-C4 -65°; C2-N3-C4-C5 -23°; C7-C8-O9-H18 -180°,1.23
3,H11-O1-C2-N3 -47°; O1-C2-N3-C4 -83°; C2-N3-C4-C5 23°; C7-C8-O9-H18 0°,1.95
4,H11-O1-C2-N3 47°; O1-C2-N3-C4 82°; C2-N3-C4-C5 158°; C7-C8-O9-H18 0°,2.13
5,H11-O1-C2-N3 -61°; O1-C2-N3-C4 179°; C2-N3-C4-C5 164°; C7-C8-O9-H18 0°,9.41

**CS[C@H](Cl)Cc1ccc(Cl)cc1**

conformer,shape,energy above the lowest (kJ/mol)
1,C1-S2-C3-Cl4 -62°; S2-C3-C5-C6 -171°; C3-C5-C6-C7 -100°,0.00
2,C1-S2-C3-Cl4 -66°; S2-C3-C5-C6 -70°; C3-C5-C6-C7 -78°,0.76
3,C1-S2-C3-Cl4 -67°; S2-C3-C5-C6 57°; C3-C5-C6-C7 -92°,1.61
4,C1-S2-C3-Cl4 67°; S2-C3-C5-C6 -167°; C3-C5-C6-C7 -97°,3.23
5,C1-S2-C3-Cl4 63°; S2-C3-C5-C6 -62°; C3-C5-C6-C7 102°,3.31